Tautomeric equilibria, computed (isolated molecules, 298.15 K, ±0.02 eV)

tautomer A: tautomer B | ΔH (A to B) (eV) | ΔG (A to B) (eV)
- CC(=O)CNC(=O)c1cccc(Br)c1: CC(O)=CN=C(O)c1cccc(Br)c1 | 0.739 | 0.778
- CC(=O)CNC(=O)c1cccc(Br)c1: CC(=O)CN=C(O)c1cccc(Br)c1 | 0.556 | 0.616
- CC(=O)CNC(=O)c1cccc(Br)c1: C=C(O)CN=C(O)c1cccc(Br)c1 | 1.113 | 1.179
- CC(=O)CNC(=O)c1cccc(Br)c1: CC(O)=CNC(=O)c1cccc(Br)c1 | 0.318 | 0.385
- CC(C)(C)C(N)C(=O)OCO: CC(C)(C)C(=N)C(O)OCO | 0.823 | 0.828
- CC(C)(C)C(N)C(=O)OCO: CC(C)(C)C(N)=C(O)OCO | 1.166 | 1.154
- NC(C[N+](=O)[O-])C[N+](=O)[O-]: NC(C=[N+]([O-])O)C[N+](=O)[O-] | 0.444 | 0.436
- NC(C[N+](=O)[O-])C[N+](=O)[O-]: NC(C=[N+]([O-])O)C=[N+]([O-])O | 0.997 | 0.976
- OC(=COC(F)(F)F)C[SiH3]: O=C(C[SiH3])COC(F)(F)F | -0.396 | -0.401
- OC(=COC(F)(F)F)C[SiH3]: OC(=C[SiH3])COC(F)(F)F | -0.021 | -0.014